Calculated effects of one substituent (isolated molecules, 298.15 K, machine-learned potential, ±0.5 kcal/mol):

**Bond dissociation enthalpy**

substituent	molecule	product	bond dissociation enthalpy (kcal/mol)
trifluoromethyl	CSCC(C)C(F)(F)F	CS[CH]C(C)C(F)(F)F + [H]	92.9
dimethylamino	CSCC(C)N(C)C	CS[CH]C(C)N(C)C + [H]	91.8
chloro	CSCC(C)Cl	CS[CH]C(C)Cl + [H]	92.0
ethynyl	C#CC(C)CSC	C#CC(C)[CH]SC + [H]	94.0
methylsulfonyl	CSCC(C)S(C)(=O)=O	CS[CH]C(C)S(C)(=O)=O + [H]	90.5

**Deprotonation enthalpy**

substituent	molecule	product	deprotonation enthalpy (kcal/mol)
dimethylamino	CN(C)c1ccc(P(C)C)[nH]1	CN(C)c1ccc(P(C)C)[n-]1	347.8
propargyl	C#CCc1ccc(P(C)C)[nH]1	C#CCc1ccc(P(C)C)[n-]1	347.4
methoxy	COc1ccc(P(C)C)[nH]1	COc1ccc(P(C)C)[n-]1	349.2
ethynyl	C#Cc1ccc(P(C)C)[nH]1	C#Cc1ccc(P(C)C)[n-]1	343.8
H	CP(C)c1ccc[nH]1	CP(C)c1ccc[n-]1	353.8

**Proton affinity**

substituent	molecule	product	proton affinity (kcal/mol)
cyclobutyl	O=C(F)CC1CCC1	[OH+]=C(F)CC1CCC1	179.0
vinyl	C=CCC(=O)F	C=CCC(=[OH+])F	177.5
4-methoxyphenyl	COc1ccc(CC(=O)F)cc1	COc1ccc(CC(=[OH+])F)cc1	186.2
fluoro	O=C(F)CF	[OH+]=C(F)CF	165.5
dimethylphosphino	CP(C)CC(=O)F	CP(C)CC(=[OH+])F	185.5